Conformers (computed, isolated molecules, atoms numbered as in the SMILES, hydrogens last, ±0.4 kJ/mol):

**C=C[C@@H](O)/C=C/C1CCC1**

conformer,shape,energy above the lowest (kJ/mol)
1,C1-C2-C3-O4 -5°; C2-C3-O4-H15 172°; C2-C3-C5-C6 120°; C5-C6-C7-C8 125°,0.0
2,C1-C2-C3-O4 -144°; C2-C3-O4-H15 179°; C2-C3-C5-C6 121°; C5-C6-C7-C8 129°,2.3
3,C1-C2-C3-O4 126°; C2-C3-O4-H15 168°; C2-C3-C5-C6 125°; C5-C6-C7-C8 -129°,2.3
4,C1-C2-C3-O4 -2°; C2-C3-O4-H15 77°; C2-C3-C5-C6 -14°; C5-C6-C7-C8 -129°,2.5
5,C1-C2-C3-O4 119°; C2-C3-O4-H15 75°; C2-C3-C5-C6 8°; C5-C6-C7-C8 129°,5.6

**C=C[C@@H](O)/C=C\C1CCC1**

conformer,shape,energy above the lowest (kJ/mol)
1,C1-C2-C3-O4 -4°; C2-C3-O4-H15 171°; C2-C3-C5-C6 116°; C5-C6-C7-C8 130°,0.0
2,C1-C2-C3-O4 119°; C2-C3-O4-H15 -53°; C2-C3-C5-C6 87°; C5-C6-C7-C8 135°,0.7
3,C1-C2-C3-O4 -7°; C2-C3-O4-H15 -58°; C2-C3-C5-C6 83°; C5-C6-C7-C8 139°,2.6
4,C1-C2-C3-O4 -5°; C2-C3-O4-H15 171°; C2-C3-C5-C6 121°; C5-C6-C7-C8 76°,4.6
5,C1-C2-C3-O4 124°; C2-C3-O4-H15 167°; C2-C3-C5-C6 124°; C5-C6-C7-C8 77°,6.2

**CC(=O)C(=S)CC(F)(F)F**

conformer,shape,energy above the lowest (kJ/mol)
1,C1-C2-C4-S5 37°; C2-C4-C6-C7 84°; C4-C6-C7-F8 -54°,0.0
2,C1-C2-C4-S5 -92°; C2-C4-C6-C7 41°; C4-C6-C7-F8 177°,20.3

15
CC(=O)C(=S)CC(F)(F)F conformer 1, 0.0 kJ/mol
C 1.448 1.195 -1.469
C 0.896 0.935 -0.102
O 0.643 1.811 0.696
C 0.653 -0.502 0.326
S 1.652 -1.694 -0.115
C -0.519 -0.698 1.249
C -1.806 -0.810 0.466
F -1.978 0.234 -0.356
F -1.835 -1.912 -0.289
F -2.858 -0.857 1.284
H 1.601 2.261 -1.595
H 0.741 0.826 -2.214
H 2.378 0.650 -1.613
H -0.612 0.167 1.903
H -0.405 -1.608 1.829

15
CC(=O)C(=S)CC(F)(F)F conformer 2, 20.3 kJ/mol
C 2.114 -0.177 -0.483
C 0.790 -0.880 -0.562
O 0.395 -1.479 -1.532
C -0.068 -0.844 0.688
S 0.076 -2.053 1.749
C -0.980 0.334 0.919
C -1.706 0.834 -0.307
F -2.537 1.827 0.028
F -0.854 1.321 -1.219
F -2.427 -0.118 -0.891
H 1.962 0.877 -0.248
H 2.708 -0.615 0.320
H 2.632 -0.274 -1.431
H -0.389 1.173 1.294
H -1.717 0.075 1.676

**ClC/C=C/c1cccs1**

conformer,shape,energy above the lowest (kJ/mol)
1,Cl1-C2-C3-C4 115°; C3-C4-C5-C6 178°,0.0
2,Cl1-C2-C3-C4 117°; C3-C4-C5-C6 7°,4.5
3,Cl1-C2-C3-C4 0°; C3-C4-C5-C6 0°,8.1

16
ClC/C=C/c1cccs1 conformer 1, 0.0 kJ/mol
Cl 2.118 -2.536 2.695
C 2.159 -0.827 2.131
C 1.410 -0.674 0.860
C 0.298 0.065 0.765
C -0.488 0.279 -0.435
C -1.655 0.997 -0.525
C -2.198 1.018 -1.835
C -1.433 0.317 -2.723
S -0.054 -0.369 -1.973
H 1.727 -0.224 2.925
H 3.212 -0.584 2.020
H 1.801 -1.202 -0.004
H -0.080 0.562 1.653
H -2.101 1.486 0.328
H -3.110 1.525 -2.107
H -1.604 0.168 -3.775

16
ClC/C=C/c1cccs1 conformer 2, 4.5 kJ/mol
Cl 0.994 4.063 -0.302
C 1.804 2.469 -0.502
C 0.961 1.378 0.045
C 0.478 0.393 -0.722
C -0.348 -0.707 -0.250
C -0.915 -0.922 0.984
C -1.659 -2.126 1.049
C -1.652 -2.812 -0.135
S -0.741 -1.994 -1.325
H 2.751 2.559 0.022
H 1.987 2.341 -1.565
H 0.748 1.412 1.106
H 0.713 0.397 -1.781
H -0.809 -0.236 1.811
H -2.180 -2.467 1.929
H -2.133 -3.747 -0.365

16
ClC/C=C/c1cccs1 conformer 3, 8.1 kJ/mol
Cl 2.387 -2.704 1.605
C 1.745 -1.196 2.300
C 0.862 -0.423 1.378
C 0.529 -0.765 0.131
C -0.335 0.022 -0.737
C -0.976 1.217 -0.511
C -1.736 1.658 -1.623
C -1.666 0.795 -2.682
S -0.676 -0.549 -2.326
H 1.207 -1.478 3.203
H 2.608 -0.602 2.594
H 0.483 0.498 1.810
H 0.920 -1.688 -0.278
H -0.907 1.760 0.419
H -2.308 2.572 -1.638
H -2.139 0.884 -3.644

**ClC/C=C\c1cccs1**

conformer,shape,energy above the lowest (kJ/mol)
1,Cl1-C2-C3-C4 -98°; C3-C4-C5-C6 33°,0.0
2,Cl1-C2-C3-C4 -136°; C3-C4-C5-C6 -35°,4.0

16
ClC/C=C\c1cccs1 conformer 1, 0.0 kJ/mol
Cl 2.086 2.085 -1.282
C 1.350 0.525 -1.814
C -0.117 0.657 -2.007
C -1.049 0.300 -1.111
C -0.810 -0.201 0.237
C 0.194 0.098 1.127
C 0.061 -0.588 2.362
C -1.042 -1.393 2.398
S -1.924 -1.317 0.937
H 1.596 -0.205 -1.050
H 1.851 0.274 -2.743
H -0.445 1.060 -2.956
H -2.088 0.387 -1.406
H 0.969 0.820 0.917
H 0.747 -0.480 3.188
H -1.379 -2.023 3.203

16
ClC/C=C\c1cccs1 conformer 2, 4.0 kJ/mol
Cl 3.363 -1.105 -1.581
C 1.958 -1.115 -0.467
C 0.733 -1.534 -1.201
C -0.474 -0.959 -1.096
C -0.837 0.135 -0.202
C -0.409 0.417 1.073
C -1.025 1.570 1.625
C -1.917 2.147 0.766
S -2.012 1.291 -0.710
H 1.867 -0.113 -0.062
H 2.220 -1.806 0.331
H 0.854 -2.360 -1.890
H -1.264 -1.334 -1.735
H 0.286 -0.208 1.612
H -0.824 1.948 2.615
H -2.519 3.025 0.923

**c1cc2c(NC[C@@H]3NCc4scnc4N3)cnnc2cn1**

conformer,shape,energy above the lowest (kJ/mol)
1,C3-C4-N5-C6 -167°; C4-N5-C6-C7 -178°; N5-C6-C7-N8 67°,0.0
2,C3-C4-N5-C6 -169°; C4-N5-C6-C7 177°; N5-C6-C7-N8 -52°,2.1
3,C3-C4-N5-C6 165°; C4-N5-C6-C7 -75°; N5-C6-C7-N8 -67°,3.4
4,C3-C4-N5-C6 172°; C4-N5-C6-C7 87°; N5-C6-C7-N8 178°,5.1
5,C3-C4-N5-C6 -171°; C4-N5-C6-C7 72°; N5-C6-C7-N8 174°,5.7